Conformers, computed (gas phase, atoms numbered as in the SMILES, hydrogens last, ±0.1 kcal/mol)

CC(C)(C)[C@]1(S(=O)(=O)c2ncccn2)O[C@@H](O)CCS1:

| conformer | shape | energy above the lowest (kcal/mol) |
| --- | --- | --- |
| 1 | C1-C2-C5-S6 53°; C2-C5-S6-O7 31°; C5-S6-C9-N10 -74°; O15-C16-O17-H34 60° | 0.00 |
| 2 | C1-C2-C5-S6 68°; C2-C5-S6-O7 -166°; C5-S6-C9-N10 -74°; O15-C16-O17-H34 67°; hydrogen bond O17-H···O7 1.96 Å | 0.08 |
| 3 | C1-C2-C5-S6 165°; C2-C5-S6-O7 39°; C5-S6-C9-N10 -71°; O15-C16-O17-H34 -44°; C2 on C5 equatorial; S6 on C5 axial; O17 on C16 axial; hydrogen bond O17-H···O8 2.12 Å | 0.28 |
| 4 | C1-C2-C5-S6 -77°; C2-C5-S6-O7 176°; C5-S6-C9-N10 90°; O15-C16-O17-H34 59°; hydrogen bond O17-H···O7 1.82 Å | 1.03 |
| 5 | C1-C2-C5-S6 -69°; C2-C5-S6-O7 155°; C5-S6-C9-N10 96°; O15-C16-O17-H34 -61° | 1.35 |

CC(C)(C)[C@]1(S(C)(=O)=O)CC[C@H]2CCC[C@@]2(Cl)S1:

| conformer | shape | energy above the lowest (kcal/mol) |
| --- | --- | --- |
| 1 | C1-C2-C5-S6 -50°; C2-C5-S6-C7 83°; C2 on C5 equatorial; S6 on C5 axial; C13 on C12 equatorial; C15 on C16 axial; Cl17 on C16 equatorial | 0.00 |
| 2 | C1-C2-C5-S6 -170°; C2-C5-S6-C7 83° | 1.05 |
| 3 | C1-C2-C5-S6 -48°; C2-C5-S6-C7 -171° | 1.49 |
| 4 | C1-C2-C5-S6 170°; C2-C5-S6-C7 -85° | 2.19 |
| 5 | C1-C2-C5-S6 44°; C2-C5-S6-C7 168°; C2 on C5 axial; S6 on C5 axial; C13 on C12 axial; C15 on C16 equatorial; Cl17 on C16 axial | 2.27 |

CC(C)(C)[C@]1(S(C)(=O)=O)CC[C@@H]2CCC[C@]2(Cl)S1:

| conformer | shape | energy above the lowest (kcal/mol) |
| --- | --- | --- |
| 1 | C1-C2-C5-S6 -51°; C2-C5-S6-C7 88°; C2 on C5 equatorial; S6 on C5 axial; C13 on C12 axial; C15 on C16 equatorial; Cl17 on C16 axial | 0.00 |
| 2 | C1-C2-C5-S6 -74°; C2-C5-S6-C7 165° | 1.09 |
| 3 | C1-C2-C5-S6 -173°; C2-C5-S6-C7 82° | 1.13 |

CC(C)(C)[C@]1(S(C)(=O)=O)CC[C@@H]2CCC[C@@]2(Cl)S1:

| conformer | shape | energy above the lowest (kcal/mol) |
| --- | --- | --- |
| 1 | C1-C2-C5-S6 -169°; C2-C5-S6-C7 81° | 0.00 |
| 2 | C1-C2-C5-S6 47°; C2-C5-S6-C7 160° | 2.03 |
| 3 | C1-C2-C5-S6 -44°; C2-C5-S6-C7 -54° | 2.88 |

CC(C)(C)[C@]1(S(N)(=O)=O)CC[C@@H](B(O)O)C[C@H]1CNc1cncs1:

| conformer | shape | energy above the lowest (kcal/mol) |
| --- | --- | --- |
| 1 | C1-C2-C5-S6 166°; C2-C5-S6-N7 -79°; C5-S6-N7-H34 115°; C11-C12-B13-O14 -51°; C12-B13-O14-H41 -180°; C2 on C5 equatorial; S6 on C5 axial; B13 on C12 equatorial; C18 on C17 equatorial | 0.00 |
| 2 | C1-C2-C5-S6 161°; C2-C5-S6-N7 47°; C5-S6-N7-H34 121°; C11-C12-B13-O14 178°; C12-B13-O14-H41 180°; C2 on C5 equatorial; S6 on C5 axial; B13 on C12 equatorial; C18 on C17 equatorial | 0.12 |
| 3 | C1-C2-C5-S6 -159°; C2-C5-S6-N7 -54°; C5-S6-N7-H34 69°; C11-C12-B13-O14 -59°; C12-B13-O14-H41 179°; C2 on C5 equatorial; S6 on C5 axial; B13 on C12 equatorial; C18 on C17 equatorial; hydrogen bond N19-H···O9 1.96 Å | 1.04 |
| 4 | C1-C2-C5-S6 -159°; C2-C5-S6-N7 -53°; C5-S6-N7-H34 115°; C11-C12-B13-O14 7°; C12-B13-O14-H41 1°; C2 on C5 equatorial; S6 on C5 axial; B13 on C12 equatorial; C18 on C17 equatorial | 2.41 |
| 5 | C1-C2-C5-S6 -76°; C2-C5-S6-N7 166°; C5-S6-N7-H34 114°; C11-C12-B13-O14 8°; C12-B13-O14-H41 -2°; C2 on C5 equatorial; S6 on C5 axial; B13 on C12 equatorial; C18 on C17 equatorial | 3.32 |

CC(C)(C)[C@]1(S)[C@H](Cl)[C@](N)(O)O[C@@]1(S)OC(F)(F)F:

| conformer | shape | energy above the lowest (kcal/mol) |
| --- | --- | --- |
| 1 | C1-C2-C5-S6 -53°; C2-C5-S6-H29 82°; C7-C9-N10-H31 71°; C7-C9-O11-H33 -47°; O12-C13-S14-H34 39° | 0.00 |
| 2 | C1-C2-C5-S6 71°; C2-C5-S6-H29 -162°; C7-C9-N10-H31 168°; C7-C9-O11-H33 -49°; O12-C13-S14-H34 44° | 0.05 |
| 3 | C1-C2-C5-S6 -173°; C2-C5-S6-H29 81°; C7-C9-N10-H31 -62°; C7-C9-O11-H33 169°; O12-C13-S14-H34 31° | 3.04 |
| 4 | C1-C2-C5-S6 70°; C2-C5-S6-H29 -68°; C7-C9-N10-H31 -76°; C7-C9-O11-H33 -37°; O12-C13-S14-H34 36° | 3.82 |
| 5 | C1-C2-C5-S6 69°; C2-C5-S6-H29 -75°; C7-C9-N10-H31 75°; C7-C9-O11-H33 -37°; O12-C13-S14-H34 175° | 4.31 |